Conformers of CS(=O)(=O)CC(=O)Nc1cccc(S(C)(=O)=O)c1 (computed, gas phase, atoms numbered as in the SMILES, hydrogens last, machine-learned potential, ±0.4 kJ/mol)

conformer,shape,energy above the lowest (kJ/mol)
1,C1-S2-C5-C6 -56°; S2-C5-C6-O7 126°; C5-C6-N8-C9 180°; C6-N8-C9-C10 7°; C12-C13-S14-C15 -90°; hydrogen bond N8-H···O3 2.05 Å,0.0
2,C1-S2-C5-C6 -56°; S2-C5-C6-O7 132°; C5-C6-N8-C9 -180°; C6-N8-C9-C10 173°; C12-C13-S14-C15 -101°; hydrogen bond N8-H···O3 2.01 Å,0.1
3,C1-S2-C5-C6 -179°; S2-C5-C6-O7 -135°; C5-C6-N8-C9 179°; C6-N8-C9-C10 -1°; C12-C13-S14-C15 91°; hydrogen bond N8-H···O3 2.00 Å,5.2